# Bond dissociation enthalpy by substituent, computed (isolated molecules, 298.15 K, from a machine-learned potential, ±2 kJ/mol)

{"substituent": "H", "molecule": "C=C(C)C(=O)CCC=O", "product": "[CH2]CC(=O)C(=C)C + [CH]=O", "bond_dissociation_enthalpy_kj_per_mol": 355.4}
{"substituent": "4-aminophenyl", "molecule": "C=C(C)C(=O)CCC(=O)c1ccc(N)cc1", "product": "[CH2]CC(=O)C(=C)C + Nc1ccc([C]=O)cc1", "bond_dissociation_enthalpy_kj_per_mol": 355.7}
{"substituent": "4-methoxyphenyl", "molecule": "C=C(C)C(=O)CCC(=O)c1ccc(OC)cc1", "product": "[CH2]CC(=O)C(=C)C + COc1ccc([C]=O)cc1", "bond_dissociation_enthalpy_kj_per_mol": 356.8}
{"substituent": "4-pyridyl", "molecule": "C=C(C)C(=O)CCC(=O)c1ccncc1", "product": "[CH2]CC(=O)C(=C)C + O=[C]c1ccncc1", "bond_dissociation_enthalpy_kj_per_mol": 363.5}
{"substituent": "chloro", "molecule": "C=C(C)C(=O)CCC(=O)Cl", "product": "[CH2]CC(=O)C(=C)C + O=[C]Cl", "bond_dissociation_enthalpy_kj_per_mol": 368.9}
{"substituent": "carboxy", "molecule": "C=C(C)C(=O)CCC(=O)C(=O)O", "product": "[CH2]CC(=O)C(=C)C + O=[C]C(=O)O", "bond_dissociation_enthalpy_kj_per_mol": 375.3}

{"substituent": "vinyl", "molecule": "C=CC1CN(C(=O)OC)CCO1", "product": "C=C[C]1CN(C(=O)OC)CCO1 + [H]", "bond_dissociation_enthalpy_kj_per_mol": 348.3}
{"substituent": "formyl", "molecule": "COC(=O)N1CCOC(C=O)C1", "product": "COC(=O)N1CCO[C](C=O)C1 + [H]", "bond_dissociation_enthalpy_kj_per_mol": 351.5}
{"substituent": "acetyl", "molecule": "COC(=O)N1CCOC(C(C)=O)C1", "product": "COC(=O)N1CCO[C](C(C)=O)C1 + [H]", "bond_dissociation_enthalpy_kj_per_mol": 356.9}
{"substituent": "phenyl", "molecule": "COC(=O)N1CCOC(c2ccccc2)C1", "product": "COC(=O)N1CCO[C](c2ccccc2)C1 + [H]", "bond_dissociation_enthalpy_kj_per_mol": 363.1}
{"substituent": "ethynyl", "molecule": "C#CC1CN(C(=O)OC)CCO1", "product": "C#C[C]1CN(C(=O)OC)CCO1 + [H]", "bond_dissociation_enthalpy_kj_per_mol": 364.2}
{"substituent": "methoxycarbonyl", "molecule": "COC(=O)C1CN(C(=O)OC)CCO1", "product": "COC(=O)[C]1CN(C(=O)OC)CCO1 + [H]", "bond_dissociation_enthalpy_kj_per_mol": 366.6}
{"substituent": "carboxy", "molecule": "COC(=O)N1CCOC(C(=O)O)C1", "product": "COC(=O)N1CCO[C](C(=O)O)C1 + [H]", "bond_dissociation_enthalpy_kj_per_mol": 371.2}
{"substituent": "methylthio", "molecule": "COC(=O)N1CCOC(SC)C1", "product": "COC(=O)N1CCO[C](SC)C1 + [H]", "bond_dissociation_enthalpy_kj_per_mol": 391.1}
{"substituent": "acetamido", "molecule": "COC(=O)N1CCOC(NC(C)=O)C1", "product": "COC(=O)N1CCO[C](NC(C)=O)C1 + [H]", "bond_dissociation_enthalpy_kj_per_mol": 395.7}
{"substituent": "cyclopropyl", "molecule": "COC(=O)N1CCOC(C2CC2)C1", "product": "COC(=O)N1CCO[C](C2CC2)C1 + [H]", "bond_dissociation_enthalpy_kj_per_mol": 396.2}
{"substituent": "hydroxy", "molecule": "COC(=O)N1CCOC(O)C1", "product": "COC(=O)N1CCO[C](O)C1 + [H]", "bond_dissociation_enthalpy_kj_per_mol": 397.3}
{"substituent": "amino", "molecule": "COC(=O)N1CCOC(N)C1", "product": "COC(=O)N1CCO[C](N)C1 + [H]", "bond_dissociation_enthalpy_kj_per_mol": 398.8}
{"substituent": "tert-butyl", "molecule": "COC(=O)N1CCOC(C(C)(C)C)C1", "product": "COC(=O)N1CCO[C](C(C)(C)C)C1 + [H]", "bond_dissociation_enthalpy_kj_per_mol": 402.0}
{"substituent": "benzyl", "molecule": "COC(=O)N1CCOC(Cc2ccccc2)C1", "product": "COC(=O)N1CCO[C](Cc2ccccc2)C1 + [H]", "bond_dissociation_enthalpy_kj_per_mol": 402.6}
{"substituent": "ethyl", "molecule": "CCC1CN(C(=O)OC)CCO1", "product": "CC[C]1CN(C(=O)OC)CCO1 + [H]", "bond_dissociation_enthalpy_kj_per_mol": 403.0}
{"substituent": "trifluoromethyl", "molecule": "COC(=O)N1CCOC(C(F)(F)F)C1", "product": "COC(=O)N1CCO[C](C(F)(F)F)C1 + [H]", "bond_dissociation_enthalpy_kj_per_mol": 404.5}
{"substituent": "hydroxymethyl", "molecule": "COC(=O)N1CCOC(CO)C1", "product": "COC(=O)N1CCO[C](CO)C1 + [H]", "bond_dissociation_enthalpy_kj_per_mol": 405.2}
{"substituent": "chloro", "molecule": "COC(=O)N1CCOC(Cl)C1", "product": "COC(=O)N1CCO[C](Cl)C1 + [H]", "bond_dissociation_enthalpy_kj_per_mol": 405.8}
{"substituent": "H", "molecule": "COC(=O)N1CCOCC1", "product": "COC(=O)N1C[CH]OCC1 + [H]", "bond_dissociation_enthalpy_kj_per_mol": 406.8}
{"substituent": "bromo", "molecule": "COC(=O)N1CCOC(Br)C1", "product": "COC(=O)N1CCO[C](Br)C1 + [H]", "bond_dissociation_enthalpy_kj_per_mol": 412.7}

{"substituent": "trimethylsilyl", "molecule": "CC(=O)[Si](C)(C)C", "product": "[CH2]C(=O)[Si](C)(C)C + [H]", "bond_dissociation_enthalpy_kj_per_mol": 395.0}
{"substituent": "formyl", "molecule": "CC(=O)C=O", "product": "[CH2]C(=O)C=O + [H]", "bond_dissociation_enthalpy_kj_per_mol": 398.2}
{"substituent": "H", "molecule": "CC=O", "product": "[CH2]C=O + [H]", "bond_dissociation_enthalpy_kj_per_mol": 398.6}
{"substituent": "oxiranyl", "molecule": "CC(=O)C1CO1", "product": "[CH2]C(=O)C1CO1 + [H]", "bond_dissociation_enthalpy_kj_per_mol": 400.6}
{"substituent": "cyanomethyl", "molecule": "CC(=O)CC#N", "product": "[CH2]C(=O)CC#N + [H]", "bond_dissociation_enthalpy_kj_per_mol": 401.0}
{"substituent": "difluoromethyl", "molecule": "CC(=O)C(F)F", "product": "[CH2]C(=O)C(F)F + [H]", "bond_dissociation_enthalpy_kj_per_mol": 401.8}
{"substituent": "2-furyl", "molecule": "CC(=O)c1ccco1", "product": "[CH2]C(=O)c1ccco1 + [H]", "bond_dissociation_enthalpy_kj_per_mol": 402.2}
{"substituent": "allyl", "molecule": "C=CCC(C)=O", "product": "[CH2]C(=O)CC=C + [H]", "bond_dissociation_enthalpy_kj_per_mol": 402.3}
{"substituent": "cyclobutyl", "molecule": "CC(=O)C1CCC1", "product": "[CH2]C(=O)C1CCC1 + [H]", "bond_dissociation_enthalpy_kj_per_mol": 402.9}
{"substituent": "hydroxymethyl", "molecule": "CC(=O)CO", "product": "[CH2]C(=O)CO + [H]", "bond_dissociation_enthalpy_kj_per_mol": 403.4}
{"substituent": "aminomethyl", "molecule": "CC(=O)CN", "product": "[CH2]C(=O)CN + [H]", "bond_dissociation_enthalpy_kj_per_mol": 403.6}
{"substituent": "4-chlorophenyl", "molecule": "CC(=O)c1ccc(Cl)cc1", "product": "[CH2]C(=O)c1ccc(Cl)cc1 + [H]", "bond_dissociation_enthalpy_kj_per_mol": 404.6}
{"substituent": "acetoxy", "molecule": "CC(=O)OC(C)=O", "product": "[CH2]C(=O)OC(C)=O + [H]", "bond_dissociation_enthalpy_kj_per_mol": 408.7}
{"substituent": "bromo", "molecule": "CC(=O)Br", "product": "[CH2]C(=O)Br + [H]", "bond_dissociation_enthalpy_kj_per_mol": 409.6}
{"substituent": "chloro", "molecule": "CC(=O)Cl", "product": "[CH2]C(=O)Cl + [H]", "bond_dissociation_enthalpy_kj_per_mol": 409.8}
{"substituent": "acetamido", "molecule": "CC(=O)NC(C)=O", "product": "[CH2]C(=O)NC(C)=O + [H]", "bond_dissociation_enthalpy_kj_per_mol": 411.3}
{"substituent": "amino", "molecule": "CC(N)=O", "product": "[CH2]C(N)=O + [H]", "bond_dissociation_enthalpy_kj_per_mol": 412.2}
{"substituent": "hydroxy", "molecule": "CC(=O)O", "product": "[CH2]C(=O)O + [H]", "bond_dissociation_enthalpy_kj_per_mol": 412.6}
{"substituent": "trifluoromethoxy", "molecule": "CC(=O)OC(F)(F)F", "product": "[CH2]C(=O)OC(F)(F)F + [H]", "bond_dissociation_enthalpy_kj_per_mol": 412.7}
{"substituent": "fluoro", "molecule": "CC(=O)F", "product": "[CH2]C(=O)F + [H]", "bond_dissociation_enthalpy_kj_per_mol": 412.9}